**Conformers of CN(C)C(=O)[C@@]12COCN[C@@]1(OC(F)(F)F)C[C@H](Cl)C2 (calculated, gas phase, atoms numbered as in the SMILES, hydrogens last, machine-learned potential, ±0.4 kJ/mol)**

conformer	shape	ΔE (kJ/mol)
1	C1-N2-C4-O5 3°; N2-C4-C6-C7 53°; N10-C11-O12-C13 73°; C11-O12-C13-F14 -29°; C4 on C6 axial; C20 on C6 equatorial; O12 on C11 axial; C17 on C11 equatorial	0.0
2	C1-N2-C4-O5 177°; N2-C4-C6-C7 66°; N10-C11-O12-C13 39°; C11-O12-C13-F14 -78°	5.5
3	C1-N2-C4-O5 0°; N2-C4-C6-C7 53°; N10-C11-O12-C13 75°; C11-O12-C13-F14 90°	11.6
4	C1-N2-C4-O5 2°; N2-C4-C6-C7 -129°; N10-C11-O12-C13 50°; C11-O12-C13-F14 33°; C4 on C6 axial; C20 on C6 equatorial; O12 on C11 axial; C17 on C11 equatorial	19.8